Reaction energies (calculated, isolated molecules, 298.15 K, ±0.5 kcal/mol):

| reaction | type | heat of reaction (kcal/mol) |
| --- | --- | --- |
| ClCC1CCC1CCl + hydrogen, [H][H] → CC(CCl)C(C)CCl | opening of the four-membered ring with hydrogen | -31.7 |